**Tautomeric equilibria, calculated (gas phase, 298.15 K, from a machine-learned potential, ±2 kJ/mol)**

tautomer A            tautomer B            ΔH (A to B) (kJ/mol)  ΔG (A to B) (kJ/mol)  B at equilibrium (%)
CC(=O)NCC(=O)OCC1CC1  C=C(O)NCC(=O)OCC1CC1  104                   108                   <1
CC(=O)NCC(=O)OCC1CC1  CC(O)=NC=C(O)OCC1CC1  141                   143                   <1
CC(=O)NCC(=O)OCC1CC1  CC(=O)NC=C(O)OCC1CC1  91                    97                    <1
CC(=O)NCC(=O)OCC1CC1  C=C(O)NC=C(O)OCC1CC1  218                   221                   <1
CC(=O)NCC(=O)OCC=O    CC(O)=NC=C(O)OCC=O    138                   139                   <1
CC(=O)NCC(=O)OCC=O    CC(O)=NCC(=O)OC=CO    86                    89                    <1
CC(=O)NCC(=O)OCC=O    C=C(O)NC=C(O)OC=CO    230                   232                   <1
CC(=O)NCC(=O)OCC=O    C=C(O)NCC(=O)OC=CO    132                   135                   <1
CC(=O)NCC(=O)OCCN     CC(O)=NC=C(O)OCCN     139                   137                   <1
CC(=O)NCC(=O)OCCN     CC(=O)NC=C(O)OCCN     91                    92                    <1
CC(=O)NCC(=O)OCCN     C=C(O)NC=C(O)OCCN     200                   203                   <1
CC(=O)NCC(=O)OCCN     C=C(O)NCC(=O)OCCN     110                   109                   <1
CC(=O)NCC(=O)OCF      CC(=O)NC=C(O)OCF      79                    85                    <1
CC(=O)NCC(=O)OCF      C=C(O)NCC(=O)OCF      103                   107                   <1
CC(=O)NCC(=O)OCF      C=C(O)NC=C(O)OCF      204                   206                   <1
CC(=O)NCC(=O)OCF      CC(O)=NCC(=O)OCF      58                    64                    <1
CC(=O)NCC(=O)OCN      C=C(O)NCC(=O)OCN      104                   108                   <1
CC(=O)NCC(=O)OCN      C=C(O)NC=C(O)OCN      217                   218                   <1
CC(=O)NCC(=O)OCN      CC(O)=NCC(=O)OCN      50                    59                    <1
CC(=O)NCC(=O)OCN      CC(O)=NC=C(O)OCN      135                   139                   <1
CC(=O)NCC(=O)OCN(C)C  CC(O)=NC=C(O)OCN(C)C  143                   147                   <1
CC(=O)NCC(=O)OCN(C)C  CC(=O)NC=C(O)OCN(C)C  91                    97                    <1
CC(=O)NCC(=O)OCN(C)C  C=C(O)NC=C(O)OCN(C)C  207                   213                   <1
CC(=O)NCC(=O)OCN(C)C  CC(O)=NCC(=O)OCN(C)C  60                    64                    <1